Calculated reaction thermochemistry (gas phase, 298.15 K, from a machine-learned potential, ±0.02 eV)

reaction	type	reaction enthalpy (eV)
O=C(O)C1C=C1 + methylamine, CN → CNC(=O)C1C=C1 + water, O	condensation of the acid with methylamine	-0.260
O=C(O)C1C=C1 + hydrogen, [H][H] → carboxycyclopropane, O=C(O)C1CC1	hydrogenation of the C=C bond	-2.369